Computed enthalpies of isomers (gas phase, 298.15 K, from a machine-learned potential, ±0.2 kcal/mol):

**C9H17NO3**

isomer: relative enthalpy (kcal/mol)
- C[C@H]1CCCN[C@]1(CCO)C(=O)O: 0.0
- C[C@H]1CCCN[C@@]1(CCO)C(=O)O: 0.0

**C9H16O3S2**

- C=C[C@@H](C[C@@H](C=C)S(C)(=O)=O)[S@@](C)=O: 0.5
- C=C[C@H](C[C@@H](C=C)S(C)(=O)=O)[S@@](C)=O: 0.9
- C=C[C@@H](C[C@@H](C=C)S(C)(=O)=O)[S@](C)=O: 0.0
- C=C[C@H](C[C@@H](C=C)S(C)(=O)=O)[S@](C)=O: 0.3

**C8H17BNO2P**

- CP(C)[C@]1(CB(O)O)CC[C@H]2N[C@H]21: 0.0
- CP(C)[C@]1(CB(O)O)CC[C@@H]2N[C@@H]21: 0.7